Geometry, calculated (isolated molecules, Å, at the energy minimum)

**CC(=O)Cc1ccc(-c2ccc(C)cc2)[nH]1, C14H15NO**

Rotational constants (GHz): 1.250, 0.244, 0.213

31
CC(=O)Cc1ccc(-c2ccc(C)cc2)[nH]1 C14H15NO
C 3.427 -3.463 -0.446
C 1.999 -3.274 -0.868
O 1.691 -2.801 -1.942
C 0.920 -3.634 0.139
C 0.439 -2.377 0.790
C 0.275 -2.037 2.113
C -0.236 -0.713 2.150
C -0.361 -0.275 0.847
C -0.802 1.008 0.307
C -1.651 1.833 1.051
C -2.066 3.058 0.551
C -1.661 3.502 -0.709
C -2.097 4.840 -1.234
C -0.822 2.674 -1.451
C -0.392 1.450 -0.953
N 0.056 -1.301 0.037
H 3.624 -4.525 -0.295
H 4.100 -3.064 -1.198
H 3.589 -2.965 0.511
H 0.111 -4.128 -0.402
H 1.297 -4.307 0.905
H 0.496 -2.672 2.954
H -0.455 -0.131 3.028
H -2.002 1.499 2.018
H -2.730 3.676 1.143
H -1.455 5.635 -0.852
H -2.049 4.870 -2.321
H -3.117 5.067 -0.930
H -0.490 2.994 -2.431
H 0.285 0.850 -1.546
H 0.077 -1.291 -0.968

**CC(=O)Cc1ccc(-c2ccccc2)[nH]1, C13H13NO**

Rotational constants (GHz): 1.356, 0.313, 0.266

28
CC(=O)Cc1ccc(-c2ccccc2)[nH]1 C13H13NO
C -3.317 2.814 -0.253
C -3.079 1.393 0.167
O -2.918 1.071 1.326
C -2.973 0.348 -0.930
C -1.527 0.046 -1.165
C -0.776 0.005 -2.317
C 0.545 -0.360 -1.948
C 0.568 -0.524 -0.577
C 1.665 -0.862 0.324
C 1.639 -0.495 1.673
C 2.695 -0.818 2.517
C 3.800 -1.504 2.026
C 3.838 -1.870 0.683
C 2.779 -1.558 -0.157
N -0.702 -0.271 -0.121
H -4.297 2.893 -0.726
H -2.575 3.098 -1.000
H -3.263 3.476 0.604
H -3.508 -0.542 -0.595
H -3.417 0.698 -1.860
H -1.140 0.212 -3.308
H 1.393 -0.458 -2.603
H 0.804 0.070 2.067
H 2.658 -0.523 3.556
H 4.623 -1.751 2.682
H 4.689 -2.409 0.293
H 2.802 -1.866 -1.193
H -1.008 -0.311 0.836

**CC(=O)Cc1ccc(-c2ccco2)[nH]1, C11H11NO2**

Rotational constants (GHz): 1.478, 0.380, 0.322

25
CC(=O)Cc1ccc(-c2ccco2)[nH]1 C11H11NO2
C -0.615 2.759 -2.722
C -0.361 2.699 -1.244
O 0.716 2.962 -0.753
C -1.501 2.217 -0.362
C -1.299 0.764 -0.078
C -2.123 -0.325 -0.256
C -1.415 -1.474 0.182
C -0.174 -1.050 0.609
C 0.950 -1.781 1.136
C 1.190 -3.099 1.374
C 2.514 -3.175 1.909
C 2.980 -1.904 1.955
O 2.039 -1.036 1.487
N -0.121 0.309 0.448
H -1.357 3.531 -2.930
H -1.035 1.810 -3.057
H 0.304 2.976 -3.256
H -1.480 2.800 0.560
H -2.465 2.350 -0.848
H -3.125 -0.292 -0.648
H -1.768 -2.491 0.188
H 0.509 -3.911 1.188
H 3.046 -4.058 2.215
H 3.905 -1.464 2.273
H 0.686 0.883 0.629

**CC(=O)Cc1ccc(C#N)[nH]1, C8H8N2O**

Rotational constants (GHz): 2.457, 0.622, 0.506

19
CC(=O)Cc1ccc(C#N)[nH]1 C8H8N2O
C 2.921 -0.917 1.279
C 1.467 -0.878 0.905
O 0.812 -1.889 0.763
C 0.853 0.503 0.767
C -0.341 0.604 -0.121
C -0.776 1.672 -0.880
C -1.987 1.292 -1.499
C -2.252 -0.002 -1.098
C -3.324 -0.862 -1.440
N -4.200 -1.570 -1.717
N -1.249 -0.401 -0.251
H 3.117 -0.239 2.109
H 3.214 -1.929 1.539
H 3.514 -0.569 0.432
H 0.596 0.802 1.791
H 1.612 1.211 0.433
H -0.277 2.622 -0.969
H -2.603 1.877 -2.159
H -1.098 -1.327 0.115

**CC(=O)Cc1ccc(C(C)(C)C)[nH]1, C11H17NO**

Rotational constants (GHz): 1.468, 0.460, 0.408

30
CC(=O)Cc1ccc(C(C)(C)C)[nH]1 C11H17NO
C -1.281 0.025 -3.957
C -1.931 -0.184 -2.620
O -2.592 0.675 -2.072
C -1.666 -1.504 -1.919
C -0.532 -1.306 -0.967
C 0.669 -1.955 -0.822
C 1.366 -1.325 0.249
C 0.574 -0.303 0.723
C 0.787 0.704 1.819
C 2.144 0.465 2.473
C 0.752 2.121 1.235
C -0.313 0.566 2.877
N -0.577 -0.310 -0.025
H -1.433 1.044 -4.297
H -0.215 -0.194 -3.877
H -1.702 -0.676 -4.679
H -2.576 -1.794 -1.392
H -1.399 -2.285 -2.629
H 1.002 -2.793 -1.411
H 2.337 -1.593 0.626
H 2.951 0.571 1.748
H 2.199 -0.534 2.906
H 2.303 1.192 3.270
H -0.208 2.335 0.763
H 1.532 2.246 0.484
H 0.908 2.858 2.023
H -0.305 -0.434 3.311
H -0.161 1.294 3.675
H -1.301 0.740 2.449
H -1.329 0.355 0.038